## Computed reaction enthalpies from bond strengths (isolated molecules, 298.15 K, bond dissociation enthalpies in kJ/mol, ±2 kJ/mol)

COC(=O)c1cccc(C=O)c1 + OO (hydrogen peroxide) -> O=Cc1cccc(C(=O)O)c1 + COO (methyl hydroperoxide)
Broken: C-O in COC(=O)c1cccc(C=O)c1 423.5, O-O in OO (hydrogen peroxide) 209.5
Formed: C-O in O=Cc1cccc(C(=O)O)c1 460.3, O-O in COO (methyl hydroperoxide) 184.3
ΔH = 633.0 - 644.6 = -11.6 kJ/mol

COC(=O)c1cccc(CN)c1 + C (methane) -> CCOC(=O)c1cccc(CN)c1 + [H][H] (hydrogen)
Broken: C-H in COC(=O)c1cccc(CN)c1 414.6, C-H in C (methane) 438.0
Formed: C-C in CCOC(=O)c1cccc(CN)c1 376.7, H-H in [H][H] (hydrogen) 435.4
ΔH = 852.6 - 812.1 = 40.5 kJ/mol

COC(=O)c1cccc(CO)c1 + Cl (hydrogen chloride) -> CCl (chloromethane) + O=C(O)c1cccc(CO)c1
Broken: C-O in COC(=O)c1cccc(CO)c1 367.0, Cl-H in Cl (hydrogen chloride) 431.1
Formed: C-Cl in CCl (chloromethane) 349.7, O-H in O=C(O)c1cccc(CO)c1 458.5
ΔH = 798.1 - 808.2 = -10.1 kJ/mol